## Acidities (calculated, isolated molecules, 298.15 K, ±0.03 eV)

### CC(C)c1cccc(C(=O)NC[N+](=O)[O-])c1

ion formed	atom	deprotonation enthalpy (eV)
CC(C)c1cccc(C(=O)[N-]C[N+](=O)[O-])c1	N	14.692
CC(C)c1cccc(C(=O)N[CH-][N+](=O)[O-])c1	C	14.842

### CCCNC(=O)c1cccc(Br)c1

ion formed	atom	deprotonation enthalpy (eV)
CCC[N-]C(=O)c1cccc(Br)c1	N	15.069

### CCCNC(=O)c1cccc(C(=O)OC)c1

ion formed	atom	deprotonation enthalpy (eV)
CCC[N-]C(=O)c1cccc(C(=O)OC)c1	N	15.130

### CCCNC(=O)c1cccc(C(F)(F)F)c1

ion formed	atom	deprotonation enthalpy (eV)
CCC[N-]C(=O)c1cccc(C(F)(F)F)c1	N	14.998

### CCCNC(=O)c1cccc(C)c1

ion formed	atom	deprotonation enthalpy (eV)
CCC[N-]C(=O)c1cccc(C)c1	N	15.312

### CCCNC(=O)c1cccc(C2CC2)c1

ion formed	atom	deprotonation enthalpy (eV)
CCC[N-]C(=O)c1cccc(C2CC2)c1	N	15.314

### CCCNC(=O)c1cccc(CN)c1

ion formed	atom	deprotonation enthalpy (eV)
CCC[N-]C(=O)c1cccc(CN)c1	N	15.251
CCCNC(=O)c1cccc(C[NH-])c1	N	16.572

### CCCNC(=O)c1cccc(CO)c1

ion formed	atom	deprotonation enthalpy (eV)
CCC[N-]C(=O)c1cccc(CO)c1	N	15.166
CCCNC(=O)c1cccc(C[O-])c1	O	15.696

### CCCNC(=O)c1cccc(Cl)c1

ion formed	atom	deprotonation enthalpy (eV)
CCC[N-]C(=O)c1cccc(Cl)c1	N	15.086

### CCCNC(=O)c1cccc(F)c1

ion formed	atom	deprotonation enthalpy (eV)
CCC[N-]C(=O)c1cccc(F)c1	N	15.129

### CCCNC(=O)c1cccc(N(C)C)c1

ion formed	atom	deprotonation enthalpy (eV)
CCC[N-]C(=O)c1cccc(N(C)C)c1	N	15.366

### CCCNC(=O)c1cccc(N)c1

ion formed	atom	deprotonation enthalpy (eV)
CCC[N-]C(=O)c1cccc(N)c1	N	15.347
CCCNC(=O)c1cccc([NH-])c1	N	15.640